Computed conformers (isolated molecules, atoms numbered as in the SMILES, hydrogens last, ±0.1 kcal/mol)

C[C@H]1C[C@H](CC[C@@H](NN)c2cnc[nH]2)[C@@H](CCO)[C@H]1C=O:

{"conformer": "1", "shape": "C3-C4-C5-C6 69°; C4-C5-C6-C7 58°; C5-C6-C7-N8 150°; C6-C7-N8-N9 180°; C7-N8-N9-H35 -80°; hydrogen bond N14-H···O18 2.09 Å; hydrogen bond O18-H···O21 2.26 Å", "relative_energy_kcal_per_mol": 0.00}
{"conformer": "2", "shape": "C3-C4-C5-C6 -167°; C4-C5-C6-C7 -51°; C5-C6-C7-N8 176°; C6-C7-N8-N9 -162°; C7-N8-N9-H35 -80°", "relative_energy_kcal_per_mol": 1.92}
{"conformer": "3", "shape": "C3-C4-C5-C6 -44°; C4-C5-C6-C7 -82°; C5-C6-C7-N8 174°; C6-C7-N8-N9 -168°; C7-N8-N9-H35 -83°; hydrogen bond N14-H···O18 1.94 Å", "relative_energy_kcal_per_mol": 2.22}
{"conformer": "4", "shape": "C3-C4-C5-C6 -177°; C4-C5-C6-C7 -60°; C5-C6-C7-N8 167°; C6-C7-N8-N9 71°; C7-N8-N9-H35 33°", "relative_energy_kcal_per_mol": 2.40}
{"conformer": "5", "shape": "C3-C4-C5-C6 69°; C4-C5-C6-C7 -177°; C5-C6-C7-N8 -60°; C6-C7-N8-N9 -165°; C7-N8-N9-H35 -83°", "relative_energy_kcal_per_mol": 2.72}

C[C@H]1C[C@H](CCC[C@H]2CCC[C@@H]3CNCC[C@@]23P(C)C)N1:

{"conformer": "1", "shape": "C3-C4-C5-C6 -171°; C4-C5-C6-C7 179°; C5-C6-C7-C8 168°; C6-C7-C8-C9 52°; C16-C17-P18-C19 -22°; C7 on C8 axial; C13 on C12 equatorial; C16 on C17 equatorial; P18 on C17 axial; C11 on C12 equatorial; P18 on C17 axial; C8 on C17 equatorial", "relative_energy_kcal_per_mol": 0.00}
{"conformer": "2", "shape": "C3-C4-C5-C6 177°; C4-C5-C6-C7 65°; C5-C6-C7-C8 169°; C6-C7-C8-C9 57°; C16-C17-P18-C19 149°; C7 on C8 axial; C13 on C12 equatorial; C16 on C17 equatorial; P18 on C17 axial; C11 on C12 equatorial; P18 on C17 axial; C8 on C17 equatorial", "relative_energy_kcal_per_mol": 0.38}
{"conformer": "3", "shape": "C3-C4-C5-C6 -177°; C4-C5-C6-C7 66°; C5-C6-C7-C8 56°; C6-C7-C8-C9 55°; C16-C17-P18-C19 28°; C7 on C8 axial; C13 on C12 equatorial; C16 on C17 equatorial; P18 on C17 axial; C11 on C12 equatorial; P18 on C17 axial; C8 on C17 equatorial", "relative_energy_kcal_per_mol": 0.50}
{"conformer": "4", "shape": "C3-C4-C5-C6 65°; C4-C5-C6-C7 64°; C5-C6-C7-C8 177°; C6-C7-C8-C9 137°; C16-C17-P18-C19 148°; C7 on C8 axial; C13 on C12 equatorial; C16 on C17 equatorial; P18 on C17 axial; C11 on C12 equatorial; P18 on C17 axial; C8 on C17 equatorial", "relative_energy_kcal_per_mol": 0.58}
{"conformer": "5", "shape": "C3-C4-C5-C6 74°; C4-C5-C6-C7 66°; C5-C6-C7-C8 167°; C6-C7-C8-C9 51°; C16-C17-P18-C19 27°; C7 on C8 axial; C13 on C12 equatorial; C16 on C17 equatorial; P18 on C17 axial; C11 on C12 equatorial; P18 on C17 axial; C8 on C17 equatorial", "relative_energy_kcal_per_mol": 0.74}

C[C@H]1C[C@H](CCC[C@@H]2CCC[C@H]3CNCC[C@]23P(C)C)N1:

{"conformer": "1", "shape": "C3-C4-C5-C6 -165°; C4-C5-C6-C7 -56°; C5-C6-C7-C8 -55°; C6-C7-C8-C9 -61°; C16-C17-P18-C19 -70°", "relative_energy_kcal_per_mol": 0.00}
{"conformer": "2", "shape": "C3-C4-C5-C6 -171°; C4-C5-C6-C7 178°; C5-C6-C7-C8 63°; C6-C7-C8-C9 -108°; C16-C17-P18-C19 -65°", "relative_energy_kcal_per_mol": 0.67}
{"conformer": "3", "shape": "C3-C4-C5-C6 69°; C4-C5-C6-C7 74°; C5-C6-C7-C8 -170°; C6-C7-C8-C9 -64°; C16-C17-P18-C19 39°", "relative_energy_kcal_per_mol": 1.34}
{"conformer": "4", "shape": "C3-C4-C5-C6 77°; C4-C5-C6-C7 -174°; C5-C6-C7-C8 -59°; C6-C7-C8-C9 -57°; C16-C17-P18-C19 61°", "relative_energy_kcal_per_mol": 1.69}
{"conformer": "5", "shape": "C3-C4-C5-C6 76°; C4-C5-C6-C7 -174°; C5-C6-C7-C8 -60°; C6-C7-C8-C9 -57°; C16-C17-P18-C19 -41°", "relative_energy_kcal_per_mol": 1.99}

C[C@H]1C[C@H](CCCc2ccnc([N+](=O)[O-])c2)CCc2cnccc21:

{"conformer": "1", "shape": "C3-C4-C5-C6 63°; C4-C5-C6-C7 70°; C5-C6-C7-C8 -76°; C6-C7-C8-C9 125°; N11-C12-N13-O14 -13°", "relative_energy_kcal_per_mol": 0.00}
{"conformer": "2", "shape": "C3-C4-C5-C6 170°; C4-C5-C6-C7 -59°; C5-C6-C7-C8 -57°; C6-C7-C8-C9 -74°; N11-C12-N13-O14 -13°", "relative_energy_kcal_per_mol": 0.79}
{"conformer": "3", "shape": "C3-C4-C5-C6 -63°; C4-C5-C6-C7 -177°; C5-C6-C7-C8 -63°; C6-C7-C8-C9 106°; N11-C12-N13-O14 0°", "relative_energy_kcal_per_mol": 2.24}
{"conformer": "4", "shape": "C3-C4-C5-C6 -64°; C4-C5-C6-C7 -178°; C5-C6-C7-C8 -65°; C6-C7-C8-C9 -76°; N11-C12-N13-O14 175°", "relative_energy_kcal_per_mol": 2.25}

C[C@H]1C[C@@H](CCCc2ccnc([N+](=O)[O-])c2)CCc2cnccc21:

{"conformer": "1", "shape": "C3-C4-C5-C6 -174°; C4-C5-C6-C7 55°; C5-C6-C7-C8 55°; C6-C7-C8-C9 -120°; N11-C12-N13-O14 -180°", "relative_energy_kcal_per_mol": 0.00}
{"conformer": "2", "shape": "C3-C4-C5-C6 -65°; C4-C5-C6-C7 -176°; C5-C6-C7-C8 63°; C6-C7-C8-C9 -109°; N11-C12-N13-O14 -8°", "relative_energy_kcal_per_mol": 0.07}
{"conformer": "3", "shape": "C3-C4-C5-C6 -63°; C4-C5-C6-C7 -172°; C5-C6-C7-C8 -180°; C6-C7-C8-C9 -91°; N11-C12-N13-O14 -1°", "relative_energy_kcal_per_mol": 0.10}
{"conformer": "4", "shape": "C3-C4-C5-C6 -66°; C4-C5-C6-C7 -175°; C5-C6-C7-C8 64°; C6-C7-C8-C9 73°; N11-C12-N13-O14 -5°", "relative_energy_kcal_per_mol": 0.20}
{"conformer": "5", "shape": "C3-C4-C5-C6 65°; C4-C5-C6-C7 -176°; C5-C6-C7-C8 -65°; C6-C7-C8-C9 106°; N11-C12-N13-O14 -180°", "relative_energy_kcal_per_mol": 0.47}

CC(C)[C@H]1CCN(CC[C@@H]2C[C@H](C)C2)CCC[C@H]1C(F)F:

{"conformer": "1", "shape": "C1-C2-C4-C5 180°; C6-N7-C8-C9 78°; N7-C8-C9-C10 -175°; C8-C9-C10-C11 176°; C17-C18-C19-F20 -178°", "relative_energy_kcal_per_mol": 0.00}
{"conformer": "2", "shape": "C1-C2-C4-C5 156°; C6-N7-C8-C9 -71°; N7-C8-C9-C10 -79°; C8-C9-C10-C11 178°; C17-C18-C19-F20 -51°", "relative_energy_kcal_per_mol": 1.29}
{"conformer": "3", "shape": "C1-C2-C4-C5 -64°; C6-N7-C8-C9 63°; N7-C8-C9-C10 172°; C8-C9-C10-C11 50°; C17-C18-C19-F20 -60°", "relative_energy_kcal_per_mol": 1.39}
{"conformer": "4", "shape": "C1-C2-C4-C5 -61°; C6-N7-C8-C9 -74°; N7-C8-C9-C10 -81°; C8-C9-C10-C11 45°; C17-C18-C19-F20 179°", "relative_energy_kcal_per_mol": 1.88}
{"conformer": "5", "shape": "C1-C2-C4-C5 153°; C6-N7-C8-C9 -66°; N7-C8-C9-C10 -172°; C8-C9-C10-C11 -68°; C17-C18-C19-F20 -180°", "relative_energy_kcal_per_mol": 3.41}